Effects of one substituent, calculated (gas phase, 298.15 K, ±2 kJ/mol)

**Bond dissociation enthalpy**

substituent: molecule | product | bond dissociation enthalpy (kJ/mol)
- 4-aminophenyl: Nc1ccc(CPC(=O)O)cc1 | Nc1ccc([CH]PC(=O)O)cc1 + [H] | 362.2
- 4-cyanophenyl: N#Cc1ccc(CPC(=O)O)cc1 | N#Cc1ccc([CH]PC(=O)O)cc1 + [H] | 367.2
- acetoxy: CC(=O)OCPC(=O)O | CC(=O)O[CH]PC(=O)O + [H] | 401.0
- trifluoromethoxy: O=C(O)PCOC(F)(F)F | O=C(O)P[CH]OC(F)(F)F + [H] | 403.5
- 2-oxopropyl: CC(=O)CCPC(=O)O | CC(=O)C[CH]PC(=O)O + [H] | 406.8
- fluoromethyl: O=C(O)PCCF | O=C(O)P[CH]CF + [H] | 409.8
- H: CPC(=O)O | [CH2]PC(=O)O + [H] | 413.6
- difluoromethyl: O=C(O)PCC(F)F | O=C(O)P[CH]C(F)F + [H] | 418.1

- vinyl: C=CCC#CCC1CC1 | [CH2]C=C + [C]#CCC1CC1 | 460.1
- ethynyl: C#CCC#CCC1CC1 | C#C[CH2] + [C]#CCC1CC1 | 462.4
- phenyl: C(#CCC1CC1)Cc1ccccc1 | [C]#CCC1CC1 + [CH2]c1ccccc1 | 466.7
- cyano: N#CCC#CCC1CC1 | [CH2]C#N + [C]#CCC1CC1 | 477.4
- acetamido: CC(=O)NCC#CCC1CC1 | [CH2]NC(C)=O + [C]#CCC1CC1 | 485.9
- dimethylamino: CN(C)CC#CCC1CC1 | [CH2]N(C)C + [C]#CCC1CC1 | 486.0
- methylthio: CSCC#CCC1CC1 | [CH2]SC + [C]#CCC1CC1 | 486.1
- formyl: O=CCC#CCC1CC1 | [CH2]C=O + [C]#CCC1CC1 | 486.6
- amino: NCC#CCC1CC1 | [CH2]N + [C]#CCC1CC1 | 486.7
- mercapto: SCC#CCC1CC1 | [CH2]S + [C]#CCC1CC1 | 487.9
- acetyl: CC(=O)CC#CCC1CC1 | [CH2]C(C)=O + [C]#CCC1CC1 | 494.1
- carboxy: O=C(O)CC#CCC1CC1 | [CH2]C(=O)O + [C]#CCC1CC1 | 497.2
- methoxycarbonyl: COC(=O)CC#CCC1CC1 | [CH2]C(=O)OC + [C]#CCC1CC1 | 497.9
- hydroxy: OCC#CCC1CC1 | [CH2]O + [C]#CCC1CC1 | 498.8
- methoxy: COCC#CCC1CC1 | [CH2]OC + [C]#CCC1CC1 | 499.4
- chloro: ClCC#CCC1CC1 | [CH2]Cl + [C]#CCC1CC1 | 502.6
- nitro: O=[N+]([O-])CC#CCC1CC1 | [CH2][N+](=O)[O-] + [C]#CCC1CC1 | 505.0
- acetoxy: CC(=O)OCC#CCC1CC1 | [CH2]OC(C)=O + [C]#CCC1CC1 | 508.0
- cyclopropyl: C(#CCC1CC1)CC1CC1 | [C]#CCC1CC1 + [CH2]C1CC1 | 509.2
- bromo: BrCC#CCC1CC1 | [CH2]Br + [C]#CCC1CC1 | 510.8
- carbamoyl: NC(=O)CC#CCC1CC1 | [CH2]C(N)=O + [C]#CCC1CC1 | 511.5
- fluoro: FCC#CCC1CC1 | [CH2]F + [C]#CCC1CC1 | 514.3
- methyl: CCC#CCC1CC1 | [CH2]C + [C]#CCC1CC1 | 518.3
- ethyl: CCCC#CCC1CC1 | [CH2]CC + [C]#CCC1CC1 | 522.7
- H: CC#CCC1CC1 | [CH3] + [C]#CCC1CC1 | 523.8
- isopropyl: CC(C)CC#CCC1CC1 | [CH2]C(C)C + [C]#CCC1CC1 | 525.3
- trifluoromethyl: FC(F)(F)CC#CCC1CC1 | [CH2]C(F)(F)F + [C]#CCC1CC1 | 526.5
- aminomethyl: NCCC#CCC1CC1 | [CH2]CN + [C]#CCC1CC1 | 526.7
- benzyl: C(#CCC1CC1)CCc1ccccc1 | [C]#CCC1CC1 + [CH2]Cc1ccccc1 | 526.9
- hydroxymethyl: OCCC#CCC1CC1 | [CH2]CO + [C]#CCC1CC1 | 527.7
- tert-butyl: CC(C)(C)CC#CCC1CC1 | [CH2]C(C)(C)C + [C]#CCC1CC1 | 529.4
- methylsulfonyl: CS(=O)(=O)CC#CCC1CC1 | [CH2]S(C)(=O)=O + [C]#CCC1CC1 | 530.5

**Deprotonation enthalpy**

substituent: molecule | product | deprotonation enthalpy (kJ/mol)
- methylsulfonyl: CS(=O)(=O)CC(=O)CCl | CS(=O)(=O)[CH-]C(=O)CCl | 1389.9
- carbamoyl: NC(=O)CC(=O)CCl | NC(=O)[CH-]C(=O)CCl | 1390.5
- methoxycarbonyl: COC(=O)CC(=O)CCl | COC(=O)[CH-]C(=O)CCl | 1410.0
- dihydroxyboryl: O=C(CCl)CB(O)O | O=C([CH-]B(O)O)CCl | 1415.3
- 2-thienyl: O=C(CCl)Cc1cccs1 | O=C([CH-]c1cccs1)CCl | 1421.6
- acetamido: CC(=O)NCC(=O)CCl | CC(=O)N[CH-]C(=O)CCl | 1439.3
- silyl: O=C(C[SiH3])CCl | O=C([CH-][SiH3])CCl | 1442.5
- acetoxy: CC(=O)OCC(=O)CCl | CC(=O)O[CH-]C(=O)CCl | 1460.0
- benzyl: O=C(CCl)CCc1ccccc1 | O=C([CH-]Cc1ccccc1)CCl | 1470.1
- aminomethyl: NCCC(=O)CCl | NC[CH-]C(=O)CCl | 1480.7
- amino: NCC(=O)CCl | N[CH-]C(=O)CCl | 1483.5
- methoxy: COCC(=O)CCl | CO[CH-]C(=O)CCl | 1485.3
- dimethylamino: CN(C)CC(=O)CCl | CN(C)[CH-]C(=O)CCl | 1489.2
- H: CC(=O)CCl | [CH2-]C(=O)CCl | 1500.3